**Reaction energies, computed (gas phase, 298.15 K, ±0.7 kcal/mol)**

reaction	ΔH (kcal/mol)
Fc1ccc(CC2CC=CCC2C2CCC2)cc1 → Fc1ccc(CC=CC2CCC2)cc1 + 1,3-butadiene, C=CC=C	39.4
Fc1ccc(CC=CC2CCC2Cl)cc1 + hydrogen chloride, Cl → Fc1ccc(CC=CC2CCC2)cc1 + chlorine, ClCl	32.8
N#CCC1CC=CCC1C#N → N#CC=CCC#N + 1,3-butadiene, C=CC=C	41.7
N#CCC=CC(N)=O → N#CC=CCC#N + water, O	19.5